## Computed enthalpies of isomers (gas phase, 298.15 K)

### C12H20ClN5O4S2 (±0.015 eV)

isomer: relative enthalpy (eV)
CN(CO[C@H]1[C@H](Cc2ccnnc2)C[C@]1(S)Cl)[C@H](NO)S(N)(=O)=O: 0.000
CN(CO[C@H]1[C@H](Cc2ccnnc2)C[C@@]1(S)Cl)[C@@H](NO)S(N)(=O)=O: 0.044
CN(CO[C@H]1[C@H](Cc2ccnnc2)C[C@@]1(S)Cl)[C@H](NO)S(N)(=O)=O: 0.049
CN(CO[C@H]1[C@H](Cc2ccnnc2)C[C@]1(S)Cl)[C@@H](NO)S(N)(=O)=O: 0.135

### C14H17BrN2OS (±0.013 eV)

CO[C@H]1SCc2cnncc2[C@@H]1/C(Br)=C/C1CCC1: 0.000
CO[C@H]1SCc2cnncc2[C@@H]1/C(Br)=C\C1CCC1: 0.085
CO[C@H]1SCc2cnncc2[C@H]1/C(Br)=C/C1CCC1: 0.086
CO[C@H]1SCc2cnncc2[C@H]1/C(Br)=C\C1CCC1: 0.098

### C11H13NO2 (±0.01 eV)

C/C(=C/CC(=O)O)c1ccc(N)cc1: 0.000
C/C(=C\CC(=O)O)c1ccc(N)cc1: 0.022

### C10H19N5O (±0.03 eV)

CN(C)Cn1ncc(C(C)(C)CC(N)=O)n1: 0.000
OCC[C@H]1CC[C@H](NCc2nnc[nH]2)NC1: 0.409
CN(C)c1cnnn1[C@H](O)N1CCCCC1: 1.169
COc1c(N(C)C)cnc(NN)c1N(C)C: 1.989

### C16H31N3S (±0.013 eV)

CS[C@H]1C[C@H](NN)C[C@@H]2CCCNC[C@H]3CCCC[C@]231: 0.000
CS[C@H]1C[C@H](NN)C[C@H]2CCCNC[C@@H]3CCCC[C@]321: 0.229
CS[C@H]1C[C@H](NN)C[C@H]2CCCNC[C@H]3CCCC[C@@]321: 0.288
CS[C@H]1C[C@H](NN)C[C@@H]2CCCNC[C@H]3CCCC[C@@]231: 0.372

### C4H6BNO2 (±0.008 eV)

C/C(=C/C#N)B(O)O: 0.000
C/C(=C\C#N)B(O)O: 0.059

### C15H31ClN4 (±0.013 eV)

C[C@](CCl)(C[C@@H](N)N[C@H]1CCCCN1)[C@H]1CCCCN1: 0.000
C[C@](CCl)(C[C@H](N)N[C@H]1CCCCN1)[C@@H]1CCCCN1: 0.016
C[C@](CCl)(C[C@H](N)N[C@@H]1CCCCN1)[C@H]1CCCCN1: 0.162
C[C@](CCl)(C[C@H](N)N[C@@H]1CCCCN1)[C@@H]1CCCCN1: 0.309

### C10H16N2O4 (±0.011 eV)

O=C(C[N+](=O)[O-])[C@H]1CCC[C@H]2NCOC[C@@H]21: 0.000
O=C(C[N+](=O)[O-])[C@H]1CCC[C@H]2NCOC[C@H]21: 0.060
O=C(C[N+](=O)[O-])[C@H]1CCC[C@@H]2NCOC[C@@H]21: 0.159
O=C(C[N+](=O)[O-])[C@H]1CCC[C@@H]2NCOC[C@H]21: 0.325